Acidities, calculated (isolated molecules, 298.15 K, ±0.5 kcal/mol)

O=C(O)N1CC1F

{"ion_formed": "O=C([O-])N1CC1F", "atom": "O", "deprotonation_enthalpy_kcal_per_mol": 333.8}

Nc1ccc(C2=CC2F)cc1

{"ion_formed": "[NH-]c1ccc(C2=CC2F)cc1", "atom": "N", "deprotonation_enthalpy_kcal_per_mol": 352.4}

O=S1(=O)CCC=C1c1ccccc1

{"ion_formed": "O=S1(=O)[CH-]CC=C1c1ccccc1", "atom": "C", "deprotonation_enthalpy_kcal_per_mol": 368.0}

C#CC(N)C(=O)OCC(=O)OC

{"ion_formed": "C#C[C-](N)C(=O)OCC(=O)OC", "atom": "C", "deprotonation_enthalpy_kcal_per_mol": 347.6}
{"ion_formed": "C#CC(N)C(=O)O[CH-]C(=O)OC", "atom": "C", "deprotonation_enthalpy_kcal_per_mol": 361.6}
{"ion_formed": "[C-]#CC(N)C(=O)OCC(=O)OC", "atom": "C", "deprotonation_enthalpy_kcal_per_mol": 365.7}
{"ion_formed": "C#CC([NH-])C(=O)OCC(=O)OC", "atom": "N", "deprotonation_enthalpy_kcal_per_mol": 377.9}